**Calculated bonds broken and formed (isolated molecules, 298.15 K, bond dissociation enthalpies in kcal/mol, ±0.6 kcal/mol)**

C=Cc1nccc(-c2ccccc2)n1 + [H][H] (hydrogen) → C=Cc1ncccn1 + c1ccccc1 (benzene); broken C-C in C=Cc1nccc(-c2ccccc2)n1 113.6, H-H in [H][H] (hydrogen) 104.1; formed C-H in C=Cc1ncccn1 106.0, C-H in c1ccccc1 (benzene) 112.6; ΔH 217.7 - 218.6 = -0.9 kcal/mol